**Conformers of C=Cc1ccc(CN)cc1, computed (gas phase, atoms numbered as in the SMILES, hydrogens last, from a machine-learned potential, ±0.1 kcal/mol)**

conformer,shape,energy above the lowest (kcal/mol)
1,C1-C2-C3-C4 4°; C5-C6-C7-N8 93°; C6-C7-N8-H18 -57°,0.00
2,C1-C2-C3-C4 173°; C5-C6-C7-N8 -41°; C6-C7-N8-H18 176°,0.02